Reaction thermochemistry (calculated, isolated molecules, 298.15 K, from a machine-learned potential, ±0.02 eV)

reaction,reaction enthalpy (eV),Gibbs energy of reaction (eV)
O=C1CCCCN1S + chlorine (ClCl) = O=C1C(Cl)CCCN1S + hydrogen chloride (Cl),-1.173,-1.144
O=C1CCCCN1S + chlorine (ClCl) = O=C1CCC(Cl)CN1S + hydrogen chloride (Cl),-1.283,-1.266
NN1C=CCC1 + hydrogen ([H][H]) = NN1CCCC1,-1.071,-0.708
NN1C=CCC1 + water (O) = NN1CCCC1O,-0.512,-0.042
NN1C=CCC1 + hydrogen bromide (Br) = NN1CCCC1Br,-0.900,-0.460
NN1C=CCC1 + hydrogen bromide (Br) = NN1CCC(Br)C1,-0.542,-0.093
NN1C=CCC1 + hydrogen chloride (Cl) = NN1CCC(Cl)C1,-0.464,-0.018
NN1C=CCC1 + bromine (BrBr) = NN1CCC(Br)C1Br,-1.274,-0.791
NN1C=CCC1 + chlorine (ClCl) = NN1C=CCC1Cl + hydrogen chloride (Cl),-1.513,-1.486
NN1C=CCC1 + chlorine (ClCl) = NN1C=CC(Cl)C1 + hydrogen chloride (Cl),-1.314,-1.304
C#CCC(C)O[N+](=O)[O-] + methane (C) = acetylene (C#C) + CCC(C)O[N+](=O)[O-],0.262,0.261
C#CCC(C)O[N+](=O)[O-] + water (O) = C#CCC(C)O + nitric acid (O[N+](=O)[O-]),0.173,0.118
C#CCC(C)O[N+](=O)[O-] + chlorine (ClCl) = C#CCC(CCl)O[N+](=O)[O-] + hydrogen chloride (Cl),-1.119,-1.089
C#CCC(C)O[N+](=O)[O-] + chlorine (ClCl) = C#CC(Cl)C(C)O[N+](=O)[O-] + hydrogen chloride (Cl),-1.073,-1.039
C#CCC(C)O[N+](=O)[O-] + hydrogen ([H][H]) = C=CCC(C)O[N+](=O)[O-],-1.756,-1.376